# Geometry (calculated, isolated molecules, Å, at the energy minimum)

17
C6H8ClNO
C 1.177 -1.426 1.014
H 0.360 -0.061 -2.658
C 0.849 -1.019 -0.413
H 0.359 -1.231 1.702
H 0.606 1.009 1.318
H -1.183 0.522 -2.008
C -2.559 0.450 1.283
H -3.539 0.186 1.597
C -0.097 0.606 -1.936
N 0.362 0.238 -0.610
C -1.449 0.756 0.929
H 1.416 -2.481 0.998
O 1.030 -1.812 -1.320
C -0.088 1.080 0.483
Cl 2.617 -0.565 1.626
H 0.194 1.634 -2.145
H -0.055 2.114 0.139
SMILES: C#CCN(C)C(=O)CCl